# Computed bond lengths and angles (gas phase, atoms numbered as in the SMILES, hydrogens last)

## O=C(CC(=O)c1ccc(F)cc1)c1ccncc1

| bond | length (Å) |
| --- | --- |
| O1=C2 | 1.213 |
| C2-C3 | 1.521 |
| C3-C4 | 1.527 |
| C4=O5 | 1.215 |
| C4-C6 | 1.486 |
| C6:C7 | 1.397 |
| C7:C8 | 1.390 |
| C8:C9 | 1.382 |
| C9-F10 | 1.338 |
| C9:C11 | 1.387 |
| C11:C12 | 1.384 |
| C2-C13 | 1.495 |
| C13:C14 | 1.392 |
| C14:C15 | 1.393 |
| C15:N16 | 1.333 |
| N16:C17 | 1.338 |
| C17:C18 | 1.386 |
| C12:C6 | 1.399 |
| C18:C13 | 1.394 |

| angle | value (degrees) |
| --- | --- |
| O1-C2-C3 | 120.6 |
| O1-C2-C13 | 120.6 |
| C3-C2-C13 | 118.7 |
| C2-C3-C4 | 113.3 |
| C3-C4-O5 | 119.8 |
| C3-C4-C6 | 118.8 |
| O5-C4-C6 | 121.4 |
| C4-C6-C7 | 122.4 |
| C4-C6-C12 | 117.9 |
| C7-C6-C12 | 119.6 |
| C6-C7-C8 | 120.3 |
| C7-C8-C9 | 118.5 |
| C8-C9-F10 | 118.8 |
| C8-C9-C11 | 122.7 |

## O=C(CC(=O)c1ccc([N+](=O)[O-])cc1)B(O)O

| bond | length (Å) |
| --- | --- |
| O1=C2 | 1.218 |
| C2-C3 | 1.530 |
| C3-C4 | 1.513 |
| C4=O5 | 1.219 |
| C4-C6 | 1.488 |
| C6:C7 | 1.397 |
| C7:C8 | 1.384 |
| C8:C9 | 1.388 |
| C9-N10 | 1.473 |
| N10=O11 | 1.221 |
| N10-O12 | 1.221 |
| C9:C13 | 1.384 |
| C13:C14 | 1.389 |
| C2-B15 | 1.623 |
| B15-O16 | 1.344 |
| B15-O17 | 1.348 |
| C14:C6 | 1.396 |

| angle | value (degrees) |
| --- | --- |
| O1-C2-C3 | 119.6 |
| O1-C2-B15 | 119.4 |
| C3-C2-B15 | 120.9 |
| C2-C3-C4 | 109.7 |
| C3-C4-O5 | 120.0 |
| C3-C4-C6 | 119.2 |
| O5-C4-C6 | 120.7 |
| C4-C6-C7 | 118.2 |
| C4-C6-C14 | 121.5 |
| C7-C6-C14 | 120.3 |
| C6-C7-C8 | 120.2 |
| C7-C8-C9 | 118.3 |
| C8-C9-N10 | 118.6 |
| C8-C9-C13 | 122.8 |

## O=C(CC(=O)c1ccco1)Cc1ccccc1

| bond | length (Å) |
| --- | --- |
| O1=C2 | 1.209 |
| C2-C3 | 1.525 |
| C3-C4 | 1.515 |
| C4=O5 | 1.216 |
| C4-C6 | 1.462 |
| C6:C7 | 1.363 |
| C7:C8 | 1.422 |
| C8:C9 | 1.360 |
| C9:O10 | 1.351 |
| C2-C11 | 1.515 |
| C11-C12 | 1.515 |
| C12:C13 | 1.396 |
| C13:C14 | 1.390 |
| C14:C15 | 1.391 |
| C15:C16 | 1.390 |
| C16:C17 | 1.390 |
| O10:C6 | 1.366 |
| C17:C12 | 1.393 |

| angle | value (degrees) |
| --- | --- |
| O1-C2-C3 | 121.0 |
| O1-C2-C11 | 121.8 |
| C3-C2-C11 | 117.2 |
| C2-C3-C4 | 112.9 |
| C3-C4-O5 | 122.1 |
| C3-C4-C6 | 116.9 |
| O5-C4-C6 | 121.0 |
| C4-C6-C7 | 131.9 |
| C4-C6-O10 | 117.8 |
| C7-C6-O10 | 110.3 |
| C6-C7-C8 | 106.1 |
| C7-C8-C9 | 106.1 |
| C8-C9-O10 | 111.0 |
| C9-O10-C6 | 106.6 |

## O=C(CC(=O)c1ccco1)c1ccc(Cl)cc1

| bond | length (Å) |
| --- | --- |
| O1=C2 | 1.215 |
| C2-C3 | 1.522 |
| C3-C4 | 1.524 |
| C4=O5 | 1.214 |
| C4-C6 | 1.460 |
| C6:C7 | 1.367 |
| C7:C8 | 1.423 |
| C8:C9 | 1.360 |
| C9:O10 | 1.349 |
| C2-C11 | 1.488 |
| C11:C12 | 1.398 |
| C12:C13 | 1.384 |
| C13:C14 | 1.392 |
| C14-Cl15 | 1.728 |
| C14:C16 | 1.387 |
| C16:C17 | 1.390 |
| O10:C6 | 1.361 |
| C17:C11 | 1.396 |

| angle | value (degrees) |
| --- | --- |
| O1-C2-C3 | 120.0 |
| O1-C2-C11 | 121.2 |
| C3-C2-C11 | 118.8 |
| C2-C3-C4 | 113.2 |
| C3-C4-O5 | 121.6 |
| C3-C4-C6 | 115.9 |
| O5-C4-C6 | 122.4 |
| C4-C6-C7 | 132.2 |
| C4-C6-O10 | 117.5 |
| C7-C6-O10 | 110.3 |
| C6-C7-C8 | 106.1 |
| C7-C8-C9 | 105.8 |
| C8-C9-O10 | 111.3 |
| C9-O10-C6 | 106.6 |

## O=C(CC(=O)c1cccs1)c1cccs1

| bond | length (Å) |
| --- | --- |
| O1=C2 | 1.217 |
| C2-C3 | 1.522 |
| C3-C4 | 1.522 |
| C4=O5 | 1.217 |
| C4-C6 | 1.463 |
| C6:C7 | 1.377 |
| C7:C8 | 1.414 |
| C8:C9 | 1.371 |
| C9:S10 | 1.704 |
| C2-C11 | 1.463 |
| C11:C12 | 1.377 |
| C12:C13 | 1.414 |
| C13:C14 | 1.371 |
| C14:S15 | 1.704 |
| S10:C6 | 1.720 |
| S15:C11 | 1.720 |

| angle | value (degrees) |
| --- | --- |
| O1-C2-C3 | 121.1 |
| O1-C2-C11 | 121.7 |
| C3-C2-C11 | 117.3 |
| C2-C3-C4 | 112.7 |
| C3-C4-O5 | 121.1 |
| C3-C4-C6 | 117.3 |
| O5-C4-C6 | 121.6 |
| C4-C6-C7 | 129.2 |
| C4-C6-S10 | 119.1 |
| C7-C6-S10 | 111.7 |
| C6-C7-C8 | 112.3 |
| C7-C8-C9 | 112.0 |
| C8-C9-S10 | 112.6 |
| C9-S10-C6 | 91.4 |

## O=C(CC(=O)c1ccncc1)Oc1ccccc1

| bond | length (Å) |
| --- | --- |
| O1=C2 | 1.198 |
| C2-C3 | 1.509 |
| C3-C4 | 1.518 |
| C4=O5 | 1.210 |
| C4-C6 | 1.497 |
| C6:C7 | 1.392 |
| C7:C8 | 1.392 |
| C8:N9 | 1.333 |
| N9:C10 | 1.338 |
| C10:C11 | 1.387 |
| C2-O12 | 1.355 |
| O12-C13 | 1.399 |
| C13:C14 | 1.384 |
| C14:C15 | 1.391 |
| C15:C16 | 1.390 |
| C16:C17 | 1.391 |
| C17:C18 | 1.390 |
| C11:C6 | 1.392 |
| C18:C13 | 1.384 |

| angle | value (degrees) |
| --- | --- |
| O1-C2-C3 | 125.8 |
| O1-C2-O12 | 124.7 |
| C3-C2-O12 | 109.5 |
| C2-C3-C4 | 112.9 |
| C3-C4-O5 | 121.0 |
| C3-C4-C6 | 118.1 |
| O5-C4-C6 | 120.9 |
| C4-C6-C7 | 122.9 |
| C4-C6-C11 | 118.8 |
| C7-C6-C11 | 118.2 |
| C6-C7-C8 | 118.5 |
| C7-C8-N9 | 123.8 |
| C8-N9-C10 | 117.1 |
| N9-C10-C11 | 123.7 |